## Enthalpies of isomers, computed (isolated molecules, 298.15 K)

### C10H18ClNO4 (±3 kJ/mol)

isomer: ΔH relative to the lowest isomer listed (kJ/mol)
CCO[C@@H]1C[C@@H](Cl)CC[C@H]([N+](=O)[O-])[C@H]1OC: 307
C[C@@H]1OC[C@@H](CC(O)O)[C@@H]2N[C@@H](Cl)[C@@H](O)[C@H]21: 0

### C9H16N2O (±2 kJ/mol)

CC[C@@H]1CC[C@H](OC)N(C#N)C1: 58
CC(C)(C)c1nccn1CCO: 0

### C8H16N2O (±0.9 kJ/mol)

C1CNCC[C@@H]2NCO[C@@H]2C1: 9
C1CNCC[C@@H]2NCO[C@H]2C1: 0

### C6H9F3O4 (±2 kJ/mol)

COCC[C@@H](OC(F)(F)F)C(=O)O: 37
O=C(O)[C@@H](CCCO)OC(F)(F)F: 0

### C9H10BF3 (±2 kJ/mol)

FC(F)(F)BCCc1ccccc1: 20
Cc1ccc(CBC(F)(F)F)cc1: 0

### C8H16O3SSi (±1 kJ/mol)

C[Si](C)(C)/C=C\C(=O)CS(C)(=O)=O: 7
C[Si](C)(C)/C=C/C(=O)CS(C)(=O)=O: 0

### C10H16OS (±0.9 kJ/mol)

C1CS[C@@H]2CC[C@H]3OCC[C@@]32C1: 158
C1CS[C@@H]2CC[C@@H]3OCC[C@]32C1: 55
C1CS[C@@H]2CC[C@@H]3OCC[C@@]32C1: 6
C1CS[C@@H]2CC[C@H]3OCC[C@]32C1: 0

### C9H13NO2S (±2 kJ/mol)

C[S@@](=O)COCc1ccc(N)cc1: 140
COCCC(=N)OCc1cccs1: 132
C[S@@](=O)[C@H](CO)Cc1ccncc1: 114
C[S@@](=O)C[C@@H](CO)c1ccncc1: 113
N=C(CCCO)OCc1cccs1: 88
CS(=O)(=O)CNCc1ccccc1: 78
O=CN(CCCO)Cc1cccs1: 51
CNS(=O)(=O)CCc1ccccc1: 46
CCS(=O)(=O)NCc1ccccc1: 35
CCNS(=O)(=O)Cc1ccccc1: 34
CS(=O)(=O)NCCc1ccccc1: 34
CC(=O)N[C@@H](CO)Cc1cccs1: 0